Calculated enthalpies of homolysis (isolated molecules, 298.15 K, machine-learned potential, ±0.5 kcal/mol):

O=[N+]([O-])c1ccc([N+](=O)[O-])nn1:

bond	radicals formed	enthalpy of homolysis (kcal/mol)
C-H	O=[N+]([O-])c1[c]cc([N+](=O)[O-])nn1 + hydrogen atom, [H]	115.2
C-N	O=[N+][O-] + O=[N+]([O-])c1cc[c]nn1	63.1

COC(=O)c1nc(N)co1:

bond	radicals formed	enthalpy of homolysis (kcal/mol)
C-H	COC(=O)c1nc(N)[c]o1 + hydrogen atom, [H]	122.2
C-N	COC(=O)c1n[c]co1 + amino radical, [NH2]	110.6
C-C	CO[C]=O + Nc1co[c]n1	109.1
C-O	methoxy radical, C[O] + Nc1coc([C]=O)n1	100.2
C-H	[CH2]OC(=O)c1nc(N)co1 + hydrogen atom, [H]	99.3
N-H	COC(=O)c1nc([NH])co1 + hydrogen atom, [H]	89.3
C-O	methyl radical, [CH3] + Nc1coc(C([O])=O)n1	89.0

CSC1CC(N)CO1:

bond	radicals formed	enthalpy of homolysis (kcal/mol)
N-H	CSC1CC([NH])CO1 + hydrogen atom, [H]	100.2
C-H	CSC1[CH]C(N)CO1 + hydrogen atom, [H]	98.5
C-H	CSC1CC(N)[CH]O1 + hydrogen atom, [H]	95.3
C-H	[CH2]SC1CC(N)CO1 + hydrogen atom, [H]	94.7
C-H	CSC1C[C](N)CO1 + hydrogen atom, [H]	92.7
C-H	CS[C]1CC(N)CO1 + hydrogen atom, [H]	91.8
C-N	CSC1C[CH]CO1 + amino radical, [NH2]	85.1
C-S	methyl radical, [CH3] + NC1COC([S])C1	75.3
C-S	C[S] + NC1C[CH]OC1	70.3

CC(C)(C)c1nncs1:

bond	radicals formed	enthalpy of homolysis (kcal/mol)
C-H	CC(C)(C)c1nn[c]s1 + hydrogen atom, [H]	113.3
C-C	tert-butyl radical, C[C](C)C + [c]1nncs1	104.3
C-H	[CH2]C(C)(C)c1nncs1 + hydrogen atom, [H]	102.4
C-C	methyl radical, [CH3] + C[C](C)c1nncs1	75.2

Oc1cscc1Br:

bond	radicals formed	enthalpy of homolysis (kcal/mol)
C-H	Oc1[c]scc1Br + hydrogen atom, [H]	119.7
C-H	Oc1cs[c]c1Br + hydrogen atom, [H]	119.2
C-O	hydroxyl radical, [OH] + Brc1[c]csc1	114.0
C-Br	Oc1[c]csc1 + bromine atom, [Br]	85.5
O-H	[O]c1cscc1Br + hydrogen atom, [H]	84.8

N#CC=CC(=O)CC#N:

bond	radicals formed	enthalpy of homolysis (kcal/mol)
C-C	[C]#N + [CH]=CC(=O)CC#N	128.9
C-H	N#CC=[C]C(=O)CC#N + hydrogen atom, [H]	112.0
C-C	[CH2]C(=O)C=CC#N + [C]#N	111.5
C-H	N#C[C]=CC(=O)CC#N + hydrogen atom, [H]	106.7
C-C	[CH]=CC#N + N#CC[C]=O	97.5
C-H	N#C[CH]C(=O)C=CC#N + hydrogen atom, [H]	88.5
C-C	N#CC=C[C]=O + [CH2]C#N	74.4

Nc1cc(Br)nc(-c2ccccc2)n1:

bond	radicals formed	enthalpy of homolysis (kcal/mol)
C-C	Nc1cc(Br)n[c]n1 + phenyl radical, [c]1ccccc1	118.1
C-H	Nc1[c]c(Br)nc(-c2ccccc2)n1 + hydrogen atom, [H]	115.7
C-H	Nc1cc(Br)nc(-c2[c]cccc2)n1 + hydrogen atom, [H]	114.2
C-H	Nc1cc(Br)nc(-c2cc[c]cc2)n1 + hydrogen atom, [H]	112.8
C-H	Nc1cc(Br)nc(-c2c[c]ccc2)n1 + hydrogen atom, [H]	112.7
C-N	amino radical, [NH2] + Brc1c[c]nc(-c2ccccc2)n1	107.7
N-H	[NH]c1cc(Br)nc(-c2ccccc2)n1 + hydrogen atom, [H]	101.3
C-Br	Nc1c[c]nc(-c2ccccc2)n1 + bromine atom, [Br]	77.6

Cc1cc(S)no1:

bond	radicals formed	enthalpy of homolysis (kcal/mol)
C-H	Cc1[c]c(S)no1 + hydrogen atom, [H]	121.7
C-C	methyl radical, [CH3] + Sc1c[c]on1	112.7
C-S	Cc1c[c]no1 + sulfanyl radical, [SH]	91.8
C-H	[CH2]c1cc(S)no1 + hydrogen atom, [H]	90.3
S-H	Cc1cc([S])no1 + hydrogen atom, [H]	84.2